Vibrations, computed (isolated molecules, harmonic)

**C[S@@](=O)/C=C/C(N)=O, C4H7NO2S**

Frequencies (harmonic, cm-1): 53, 104, 124, 156, 177, 224, 236, 296, 366, 427, 508, 570, 612, 691, 715, 771, 860, 912, 954, 976, 983, 1090, 1123, 1176, 1287, 1331, 1385, 1454, 1473, 1629, 1672, 1761, 3046, 3155, 3163, 3171, 3186, 3612, 3753
Zero-point energy: 70.3 kcal/mol
Entropy at 298.15 K (vibrations below 60 cm^-1 counted as 60): 402.2 J/(mol K)
Rotational constants (GHz): 4.089, 0.824, 0.734

**Nc1ccccc1Cc1ccccc1, C13H13N**

Frequencies (harmonic, cm-1): 31, 54, 65, 167, 209, 258, 294, 304, 344, 411, 424, 452, 474, 532, 539, 591, 624, 633, 680, 711, 737, 741, 766, 794, 824, 863, 868, 876, 915, 950, 959, 985, 991, 1007, 1018, 1050, 1058, 1087, 1100, 1164, 1172, 1174, 1199, 1203, 1216, 1230, 1292, 1309, 1340, 1349, 1352, 1372, 1475, 1488, 1498, 1531, 1538, 1630, 1635, 1650, 1654, 1676, 3028, 3073, 3166, 3168, 3169, 3175, 3186, 3191, 3194, 3207, 3208, 3541, 3645
Zero-point energy: 142.2 kcal/mol
Entropy at 298.15 K (vibrations below 60 cm^-1 counted as 60): 443.5 J/(mol K)
Rotational constants (GHz): 1.603, 0.413, 0.398

**OB(O)/C=C/[C@@H](O)Br, C3H6BBrO3**

Frequencies (harmonic, cm-1): 35, 71, 125, 128, 240, 264, 293, 385, 413, 488, 513, 550, 600, 646, 686, 856, 859, 961, 1015, 1021, 1034, 1148, 1194, 1247, 1283, 1336, 1393, 1429, 1451, 1688, 3090, 3156, 3185, 3840, 3865, 3897
Zero-point energy: 63.5 kcal/mol
Entropy at 298.15 K (vibrations below 60 cm^-1 counted as 60): 407.2 J/(mol K)
Rotational constants (GHz): 3.006, 0.511, 0.464

**OB(O)/C=C\[C@@H](O)Br, C3H6BBrO3**

Frequencies (harmonic, cm-1): 29, 37, 142, 174, 258, 299, 330, 370, 410, 463, 514, 536, 594, 677, 691, 780, 810, 1012, 1020, 1025, 1044, 1124, 1196, 1256, 1305, 1317, 1406, 1435, 1477, 1685, 3122, 3163, 3177, 3829, 3850, 3897
Zero-point energy: 63.5 kcal/mol
Entropy at 298.15 K (vibrations below 60 cm^-1 counted as 60): 402.5 J/(mol K)
Rotational constants (GHz): 2.351, 0.675, 0.612